Computed reaction enthalpies from bond strengths (isolated molecules, 298.15 K, bond dissociation enthalpies in kJ/mol, machine-learned potential, ±2 kJ/mol)

O=C1CCCCN1[N+](=O)[O-] + bromine, BrBr -> O=C1CC(Br)CCN1[N+](=O)[O-] + hydrogen bromide, Br: ΔH -49 kJ/mol
  broken: C-H in O=C1CCCCN1[N+](=O)[O-] 417, Br-Br in bromine, BrBr 192
  formed: C-Br in O=C1CC(Br)CCN1[N+](=O)[O-] 293, H-Br in hydrogen bromide, Br 365